**Bond strengths (calculated, gas phase, 298.15 K, from a machine-learned potential, ±2 kJ/mol)**

**CC(=O)CN(C=O)CS(C)=O**

| bond | radicals formed | bond dissociation enthalpy (kJ/mol) |
| --- | --- | --- |
| C-S | [CH2]N(C=O)CC(C)=O + C[S]=O | 204.9 |
| C-S | CC(=O)CN(C=O)C[S]=O + methyl radical, [CH3] | 238.8 |
| C-C | acetyl radical, C[C]=O + [CH2]N(C=O)CS(C)=O | 326.6 |
| C-C | methyl radical, [CH3] + CS(=O)CN(C=O)C[C]=O | 360.2 |
| C-H | CC(=O)[CH]N(C=O)CS(C)=O + hydrogen atom, [H] | 362.4 |
| C-N | [CH2]C(C)=O + CS(=O)C[N]C=O | 369.8 |
| C-N | CC(=O)C[N]CS(C)=O + formyl radical, [CH]=O | 392.4 |
| C-H | CC(=O)CN([CH]S(C)=O)C=O + hydrogen atom, [H] | 394.1 |
| C-N | CC(=O)C[N]C=O + [CH2]S(C)=O | 397.2 |
| C-H | CC(=O)CN([C]=O)CS(C)=O + hydrogen atom, [H] | 398.1 |
| C-H | [CH2]C(=O)CN(C=O)CS(C)=O + hydrogen atom, [H] | 401.1 |
| C-H | [CH2]S(=O)CN(C=O)CC(C)=O + hydrogen atom, [H] | 425.4 |

**CC(=O)NCN(C=O)CC(C)(C)C**

| bond | radicals formed | bond dissociation enthalpy (kJ/mol) |
| --- | --- | --- |
| C-C | [CH2]N(C=O)CNC(C)=O + tert-butyl radical, C[C](C)C | 342.9 |
| C-C | C[C](C)CN(C=O)CNC(C)=O + methyl radical, [CH3] | 365.2 |
| C-C | methyl radical, [CH3] + CC(C)(C)CN(C=O)CN[C]=O | 374.5 |
| C-N | [CH2]NC(C)=O + CC(C)(C)C[N]C=O | 379.0 |
| C-H | CC(=O)N[CH]N(C=O)CC(C)(C)C + hydrogen atom, [H] | 382.4 |
| C-N | CC([NH])=O + [CH2]N(C=O)CC(C)(C)C | 388.7 |
| C-H | CC(=O)NCN([C]=O)CC(C)(C)C + hydrogen atom, [H] | 398.7 |
| C-N | CC(=O)NC[N]CC(C)(C)C + formyl radical, [CH]=O | 400.4 |
| C-N | CC(=O)NC[N]C=O + [CH2]C(C)(C)C | 409.4 |
| C-H | CC(=O)NCN([CH]C(C)(C)C)C=O + hydrogen atom, [H] | 410.6 |
| C-H | [CH2]C(=O)NCN(C=O)CC(C)(C)C + hydrogen atom, [H] | 411.5 |
| C-N | acetyl radical, C[C]=O + CC(C)(C)CN(C=O)C[NH] | 417.3 |
| C-H | [CH2]C(C)(C)CN(C=O)CNC(C)=O + hydrogen atom, [H] | 429.4 |
| N-H | CC(=O)[N]CN(C=O)CC(C)(C)C + hydrogen atom, [H] | 462.7 |

**CC(=O)NCN(C=O)CCC#N**

| bond | radicals formed | bond dissociation enthalpy (kJ/mol) |
| --- | --- | --- |
| C-C | [CH2]N(C=O)CNC(C)=O + [CH2]C#N | 328.0 |
| C-C | methyl radical, [CH3] + N#CCCN(C=O)CN[C]=O | 381.5 |
| C-N | [CH2]NC(C)=O + N#CCC[N]C=O | 392.8 |
| C-N | CC([NH])=O + [CH2]N(C=O)CCC#N | 393.3 |
| C-H | CC(=O)NCN(C=O)C[CH]C#N + hydrogen atom, [H] | 394.8 |
| C-H | CC(=O)N[CH]N(C=O)CCC#N + hydrogen atom, [H] | 395.2 |
| C-H | CC(=O)NCN([C]=O)CCC#N + hydrogen atom, [H] | 395.9 |
| C-H | CC(=O)NCN([CH]CC#N)C=O + hydrogen atom, [H] | 401.1 |
| C-N | CC(=O)NC[N]CCC#N + formyl radical, [CH]=O | 405.6 |
| C-N | CC(=O)NC[N]C=O + [CH2]CC#N | 412.2 |
| C-H | [CH2]C(=O)NCN(C=O)CCC#N + hydrogen atom, [H] | 413.0 |
| C-N | acetyl radical, C[C]=O + N#CCCN(C=O)C[NH] | 413.3 |
| N-H | CC(=O)[N]CN(C=O)CCC#N + hydrogen atom, [H] | 464.2 |
| C-C | [CH2]CN(C=O)CNC(C)=O + [C]#N | 510.3 |

**CC(=O)NCN(C=O)CCN**

| bond | radicals formed | bond dissociation enthalpy (kJ/mol) |
| --- | --- | --- |
| C-C | [CH2]N(C=O)CNC(C)=O + [CH2]N | 326.4 |
| C-N | [CH2]CN(C=O)CNC(C)=O + amino radical, [NH2] | 364.8 |
| C-C | methyl radical, [CH3] + NCCN(C=O)CN[C]=O | 371.3 |
| C-N | [CH2]NC(C)=O + NCC[N]C=O | 381.0 |
| C-N | CC([NH])=O + [CH2]N(C=O)CCN | 387.5 |
| C-H | CC(=O)NCN(C=O)C[CH]N + hydrogen atom, [H] | 389.4 |
| C-H | CC(=O)N[CH]N(C=O)CCN + hydrogen atom, [H] | 394.9 |
| C-H | CC(=O)NCN([CH]CN)C=O + hydrogen atom, [H] | 398.1 |
| C-H | CC(=O)NCN([C]=O)CCN + hydrogen atom, [H] | 399.6 |
| C-N | CC(=O)NC[N]CCN + formyl radical, [CH]=O | 402.9 |
| C-N | CC(=O)NC[N]C=O + [CH2]CN | 410.9 |
| C-H | [CH2]C(=O)NCN(C=O)CCN + hydrogen atom, [H] | 411.5 |
| C-N | acetyl radical, C[C]=O + [NH]CN(C=O)CCN | 411.9 |
| N-H | CC(=O)NCN(C=O)CC[NH] + hydrogen atom, [H] | 419.3 |
| N-H | CC(=O)[N]CN(C=O)CCN + hydrogen atom, [H] | 458.0 |